## Tautomeric equilibria, computed (isolated molecules, 298.15 K, machine-learned potential, ±0.5 kcal/mol)

{"tautomer_a": "OC(=C1CC1)C(O)OCF", "tautomer_b": "O=C(OCF)C(O)C1CC1", "delta_h_a_to_b_kcal_per_mol": -31.3, "delta_g_a_to_b_kcal_per_mol": -30.8}
{"tautomer_a": "O=C(C1CC1)C(O)OCF", "tautomer_b": "O=C(OCF)C(O)C1CC1", "delta_h_a_to_b_kcal_per_mol": -7.1, "delta_g_a_to_b_kcal_per_mol": -6.9}
{"tautomer_a": "OC(OCF)=C(O)C1CC1", "tautomer_b": "O=C(OCF)C(O)C1CC1", "delta_h_a_to_b_kcal_per_mol": -23.6, "delta_g_a_to_b_kcal_per_mol": -23.5}